Reaction enthalpies from bond strengths, calculated (isolated molecules, 298.15 K, bond dissociation enthalpies in kJ/mol, ±3 kJ/mol)

Nc1ccc2ccc(C(F)(F)F)nc2c1 + S -> FC(F)(F)c1ccc2ccc(S)cc2n1 + N; broken C-N in Nc1ccc2ccc(C(F)(F)F)nc2c1 442.9, S-H in S 380.5; formed C-S in FC(F)(F)c1ccc2ccc(S)cc2n1 368.7, N-H in N 448.6; ΔH 823.4 - 817.3 = 6.1 kJ/mol